**Enthalpies of isomers (calculated, gas phase, 298.15 K, ±0.3 kcal/mol)**

C11H22BNO3SSi

isomer: ΔH relative to the lowest isomer listed (kcal/mol)
C[Si](C)(C)[C@@H]1C[C@@H]2C[C@H](/C=N/O)S[C@]2(B(O)O)C1: 0.0
C[Si](C)(C)[C@@H]1C[C@@H]2C[C@H](/C=N\O)S[C@]2(B(O)O)C1: 1.0

C10H15N5O

O/N=C/[C@@H]1CC[C@H]2CNc3[nH]nnc3C[C@H]21: 0.0
O/N=C\[C@@H]1CC[C@@H]2CNc3[nH]nnc3C[C@@H]21: 2.3
O/N=C/[C@@H]1CC[C@H]2CNc3[nH]nnc3C[C@@H]21: 0.2
O/N=C/[C@@H]1CC[C@@H]2CNc3[nH]nnc3C[C@@H]21: 2.1